Calculated positions (Å) and forces (kcal/mol/Å, ±0.2), distorted molecules. Atoms in the order of the SMILES, hydrogens last

**C/C(N)=C/CN**

Energy above the relaxed shape: 130.1 kcal/mol

16
positions, forces
C -1.514 1.606 0.693 507.1 129.5 -212.6
C -0.544 0.415 0.362 -101.0 144.0 -46.3
N -0.596 -0.444 1.258 70.4 -142.9 259.0
C -0.221 0.124 -0.852 55.3 42.5 -74.0
C 0.733 -0.944 -1.142 -74.3 -142.4 -89.0
N 1.794 -1.316 -0.263 62.0 119.1 9.2
H -1.399 2.271 -0.124 -31.9 10.1 -24.8
H -2.192 1.426 1.098 -442.5 -123.2 222.7
H -0.996 2.288 1.448 0.5 -22.7 -9.2
H -0.642 -0.018 2.271 -7.8 -22.3 -57.6
H 0.276 -1.082 1.394 -45.6 24.3 -26.9
H -0.415 0.947 -1.559 8.4 -20.5 -2.5
H 0.108 -2.105 -1.137 19.3 66.2 1.4
H 0.894 -0.986 -2.294 13.5 11.7 41.2
H 2.472 -0.371 -0.390 -31.6 -85.7 20.7
H 2.275 -2.187 -0.466 -1.6 12.5 -11.2

**C#Cc1cc(NC(C)=O)n[nH]1**

Energy above the relaxed shape: 20.6 kcal/mol

18
positions, forces
C -1.913 -3.996 -1.500 42.3 71.6 21.0
C -1.259 -2.964 -1.250 -44.2 -64.6 -23.3
C -0.539 -1.755 -1.069 -2.6 -52.3 -37.2
C -0.595 -0.879 -0.066 12.8 48.4 34.7
C 0.407 0.060 -0.395 17.1 16.5 -33.4
N 0.826 1.277 0.203 -107.6 -72.0 72.7
C 0.243 1.735 1.385 -28.8 -32.3 3.4
C 0.884 3.061 1.883 -17.3 -67.3 30.3
O -0.696 1.083 1.938 65.8 55.8 -28.7
N 0.975 -0.264 -1.589 38.5 73.9 38.6
N 0.431 -1.353 -1.946 -54.7 -76.5 -9.6
H -2.555 -4.830 -1.605 -0.2 -5.1 -2.3
H -1.248 -0.838 0.771 -3.7 -3.5 6.6
H 1.509 1.772 -0.182 77.5 51.4 -48.8
H 1.540 3.498 1.214 18.6 22.8 -40.1
H 1.523 2.817 2.729 -4.5 -4.5 6.5
H 0.113 3.684 2.235 -18.5 21.8 5.1
H 0.611 -1.889 -2.788 9.4 15.9 4.5